**Computed bond lengths and angles (isolated molecules, atoms numbered as in the SMILES, hydrogens last)**

CN(C)[C@@H](F)CS(C)(=O)=O

bond: length (Å)
C1-N2: 1.456
N2-C3: 1.457
N2-C4: 1.407
C4-F5: 1.428
C4-C6: 1.513
C6-S7: 1.783
S7-C8: 1.763
S7=O9: 1.435
S7=O10: 1.433

angle: value (degrees)
C1-N2-C3: 111.5
C1-N2-C4: 115.5
C3-N2-C4: 112.5
N2-C4-F5: 111.8
N2-C4-C6: 113.5
F5-C4-C6: 106.4
C4-C6-S7: 113.8
C6-S7-C8: 105.4
C6-S7-O9: 107.7
C6-S7-O10: 106.3
C8-S7-O9: 108.3
C8-S7-O10: 108.0
O9-S7-O10: 120.2

CN(C)[C@@H](F)Cc1ccc(N)cc1

bond: length (Å)
C1-N2: 1.456
N2-C3: 1.456
N2-C4: 1.414
C4-F5: 1.424
C4-C6: 1.518
C6-C7: 1.504
C7:C8: 1.395
C8:C9: 1.387
C9:C10: 1.396
C10-N11: 1.399
C10:C12: 1.394
C12:C13: 1.389
C13:C7: 1.393

angle: value (degrees)
C1-N2-C3: 111.0
C1-N2-C4: 115.1
C3-N2-C4: 112.2
N2-C4-F5: 111.2
N2-C4-C6: 114.5
F5-C4-C6: 106.7
C4-C6-C7: 112.4
C6-C7-C8: 121.3
C6-C7-C13: 120.9
C8-C7-C13: 117.8
C7-C8-C9: 121.2
C8-C9-C10: 120.6
C9-C10-N11: 120.6
C9-C10-C12: 118.6